**Heats of reaction, computed (gas phase, 298.15 K, ±2 kJ/mol)**

reaction	type	heat of reaction (kJ/mol)	ΔG (kJ/mol)
acetonitrile, CC#N + CC(N)CCl -> CC(N)(C#N)CCl + methane, C	reverse of the exchange of groups with methane	-3	3
CC(N)(C#N)C(Cl)Cl + hydrogen chloride, Cl -> CC(N)(C#N)CCl + chlorine, ClCl	reverse of the chlorination of a saturated carbon	105	102
CC(N)(C#N)CO + hydrogen chloride, Cl -> CC(N)(C#N)CCl + water, O	reverse of the exchange of chlorine for hydroxyl	-14	-17
CC(N)(CCl)C(N)=O -> CC(N)(C#N)CCl + water, O	reverse of the addition of water to the C≡N bond	94	45